## Effects of one substituent, calculated (isolated molecules, 298.15 K, ±0.5 kcal/mol)

### Bond dissociation enthalpy

| substituent | molecule | product | bond dissociation enthalpy (kcal/mol) |
| --- | --- | --- | --- |
| vinyl | C=CCCC(C)C(=O)O | C=C[CH]CC(C)C(=O)O + [H] | 86.2 |
| formyl | CC(CCC=O)C(=O)O | CC(C[CH]C=O)C(=O)O + [H] | 90.3 |
| amino | CC(CCN)C(=O)O | CC(C[CH]N)C(=O)O + [H] | 91.8 |
| cyano | CC(CCC#N)C(=O)O | CC(C[CH]C#N)C(=O)O + [H] | 93.8 |
| dimethylamino | CC(CCN(C)C)C(=O)O | CC(C[CH]N(C)C)C(=O)O + [H] | 93.8 |
| methoxycarbonyl | COC(=O)CCC(C)C(=O)O | COC(=O)[CH]CC(C)C(=O)O + [H] | 94.3 |
| chloro | CC(CCCl)C(=O)O | CC(C[CH]Cl)C(=O)O + [H] | 97.7 |
| nitro | CC(CC[N+](=O)[O-])C(=O)O | CC(C[CH][N+](=O)[O-])C(=O)O + [H] | 98.3 |
| isopropyl | CC(C)CCC(C)C(=O)O | CC(C)[CH]CC(C)C(=O)O + [H] | 98.9 |
| benzyl | CC(CCCc1ccccc1)C(=O)O | CC(C[CH]Cc1ccccc1)C(=O)O + [H] | 99.6 |
| fluoro | CC(CCF)C(=O)O | CC(C[CH]F)C(=O)O + [H] | 99.8 |
| H | CCC(C)C(=O)O | [CH2]CC(C)C(=O)O + [H] | 101.7 |

### Proton affinity

| substituent | molecule | product | proton affinity (kcal/mol) |
| --- | --- | --- | --- |
| carboxy | CCCC(=O)C(=O)O | CCCC(=[OH+])C(=O)O | 187.0 |
| H | CCCC=O | CCCC=[OH+] | 187.7 |
| carbamoyl | CCCC(=O)C(N)=O | CCCC(=[OH+])C(N)=O | 192.5 |
| mercapto | CCCC(=O)S | CCCC(=[OH+])S | 194.7 |
| dihydroxyboryl | CCCC(=O)B(O)O | CCCC(=[OH+])B(O)O | 200.0 |
| vinyl | C=CC(=O)CCC | C=CC(=[OH+])CCC | 202.3 |
| isopropyl | CCCC(=O)C(C)C | CCCC(=[OH+])C(C)C | 202.3 |
| carboxymethyl | CCCC(=O)CC(=O)O | CCCC(=[OH+])CC(=O)O | 205.9 |
| benzyl | CCCC(=O)Cc1ccccc1 | CCCC(=[OH+])Cc1ccccc1 | 206.4 |
| phenyl | CCCC(=O)c1ccccc1 | CCCC(=[OH+])c1ccccc1 | 208.2 |
| 2-oxopropyl | CCCC(=O)CC(C)=O | CCCC(=[OH+])CC(C)=O | 209.1 |